**Computed conformers (gas phase, atoms numbered as in the SMILES, hydrogens last, ±0.1 kcal/mol)**

**C#CC/C(CC(F)(F)F)=N/O**

| conformer | shape | relative energy (kcal/mol) |
| --- | --- | --- |
| 1 | C2-C3-C4-C5 57°; C3-C4-C5-C6 83°; C4-C5-C6-F7 179°; C4-N10-O11-H17 -179° | 0.00 |
| 2 | C2-C3-C4-C5 -56°; C3-C4-C5-C6 104°; C4-C5-C6-F7 56°; C4-N10-O11-H17 -179° | 2.95 |
| 3 | C2-C3-C4-C5 -51°; C3-C4-C5-C6 105°; C4-C5-C6-F7 63°; C4-N10-O11-H17 -180° | 2.97 |

**C#CC/C(CC(F)(F)F)=N\O**

| conformer | shape | relative energy (kcal/mol) |
| --- | --- | --- |
| 1 | C2-C3-C4-C5 40°; C3-C4-C5-C6 73°; C4-C5-C6-F7 61°; C4-N10-O11-H17 178° | 0.00 |
| 2 | C2-C3-C4-C5 102°; C3-C4-C5-C6 -65°; C4-C5-C6-F7 64°; C4-N10-O11-H17 -180° | 1.67 |

**C1=C([C@H]2CO2)C[C@H]1c1ccccc1**

| conformer | shape | relative energy (kcal/mol) |
| --- | --- | --- |
| 1 | C1-C2-C3-C4 153°; C6-C7-C8-C9 62° | 0.00 |
| 2 | C1-C2-C3-C4 -67°; C6-C7-C8-C9 -119° | 1.01 |
| 3 | C1-C2-C3-C4 25°; C6-C7-C8-C9 56° | 1.75 |

**C1=C([C@H]2CO2)C[C@@H]1c1ccccc1**

| conformer | shape | relative energy (kcal/mol) |
| --- | --- | --- |
| 1 | C1-C2-C3-C4 153°; C6-C7-C8-C9 -57° | 0.00 |
| 2 | C1-C2-C3-C4 -69°; C6-C7-C8-C9 -62° | 1.07 |
| 3 | C1-C2-C3-C4 25°; C6-C7-C8-C9 116° | 2.00 |

**CCCC(OC)(OC)c1ccc(C)cc1**

| conformer | shape | relative energy (kcal/mol) |
| --- | --- | --- |
| 1 | C1-C2-C3-C4 -178°; C2-C3-C4-O5 57°; C3-C4-O5-C6 56°; C3-C4-O7-C8 -180°; C3-C4-C9-C10 -68° | 0.00 |
| 2 | C1-C2-C3-C4 91°; C2-C3-C4-O5 56°; C3-C4-O5-C6 55°; C3-C4-O7-C8 -179°; C3-C4-C9-C10 -69° | 1.38 |
| 3 | C1-C2-C3-C4 -93°; C2-C3-C4-O5 -68°; C3-C4-O5-C6 -171°; C3-C4-O7-C8 55°; C3-C4-C9-C10 -91° | 3.00 |
| 4 | C1-C2-C3-C4 177°; C2-C3-C4-O5 -92°; C3-C4-O5-C6 56°; C3-C4-O7-C8 -179°; C3-C4-C9-C10 -76° | 3.73 |
| 5 | C1-C2-C3-C4 87°; C2-C3-C4-O5 -29°; C3-C4-O5-C6 179°; C3-C4-O7-C8 -57°; C3-C4-C9-C10 -103° | 4.63 |

**C/C=C(\CN)c1nnnc(C(C)C)c1C(=O)OC**

| conformer | shape | relative energy (kcal/mol) |
| --- | --- | --- |
| 1 | C2-C3-C4-N5 80°; C3-C4-N5-H25 63°; C2-C3-C6-N7 -137°; N9-C10-C11-C12 76°; C10-C14-C15-O16 67° | 0.00 |
| 2 | C2-C3-C4-N5 -124°; C3-C4-N5-H25 -71°; C2-C3-C6-N7 -135°; N9-C10-C11-C12 66°; C10-C14-C15-O16 -104° | 0.46 |
| 3 | C2-C3-C4-N5 89°; C3-C4-N5-H25 -56°; C2-C3-C6-N7 -135°; N9-C10-C11-C12 -132°; C10-C14-C15-O16 72° | 1.08 |
| 4 | C2-C3-C4-N5 -83°; C3-C4-N5-H25 62°; C2-C3-C6-N7 -35°; N9-C10-C11-C12 40°; C10-C14-C15-O16 -85° | 1.32 |
| 5 | C2-C3-C4-N5 -120°; C3-C4-N5-H25 -67°; C2-C3-C6-N7 33°; N9-C10-C11-C12 45°; C10-C14-C15-O16 -94° | 1.65 |